## Proton affinities, calculated (gas phase, 298.15 K, from a machine-learned potential, ±0.5 kcal/mol)

### COC(C)(O)F

ion formed: atom, proton affinity (kcal/mol)
C[OH+]C(C)(O)F: O, 185.1

### CC(=O)Oc1cscc1N

CC(=O)Oc1cscc1[NH3+]: N, 216.4

### BrCOc1cccc(Cc2ccccc2)c1

BrC[OH+]c1cccc(Cc2ccccc2)c1: O, 184.1

### OCCC(Cl)c1ccc(C(F)(F)F)cc1

[OH2+]CCC(Cl)c1ccc(C(F)(F)F)cc1: O, 191.6

### NC(=O)C=CC=Nc1cccs1

NC(=O)C=CC=[NH+]c1cccs1: N, 230.0
NC(=[OH+])C=CC=Nc1cccs1: O, 214.6

### CC(CC#N)CS(C)(=O)=O

CC(CC#N)CS(C)(=O)=[OH+]: O, 199.4
CC(CC#[NH+])CS(C)(=O)=O: N, 194.7

### O=CN1CCOC(O)C1

OC1CN(C=[OH+])CCO1: O, 210.3